Calculated positions (Å) and forces (eV/Å, ±0.009), a distorted molecule. Atoms in the order of the SMILES, hydrogens last

# C=CN(C)CC#N

Energy above the relaxed shape: 5.182 eV

15
positions, forces
C 0.139 0.196 2.089 5.433 2.421 18.306
C 0.108 -0.524 1.219 -0.459 -17.809 -18.850
N -0.538 -0.385 -0.153 -1.061 4.060 3.203
C -0.872 1.124 -0.384 -4.889 -5.912 4.669
C 0.122 -0.908 -1.257 -2.019 3.191 -2.933
C 1.284 -0.154 -1.638 4.062 1.424 -1.309
N 2.305 0.365 -1.934 -2.529 -0.990 0.733
H 0.649 -0.166 3.179 -1.538 1.052 -3.130
H -0.173 1.051 2.082 -3.275 9.350 0.088
H 0.453 -1.810 1.120 -0.622 3.962 1.017
H -1.446 1.147 -1.209 -1.322 0.407 -3.295
H -1.704 1.233 0.438 1.960 0.674 -1.186
H -0.081 1.696 -0.329 3.860 3.154 0.291
H -0.559 -0.962 -2.191 0.779 0.120 1.538
H 0.379 -1.822 -1.031 1.621 -5.105 0.855